## Geometry (calculated, gas phase, Å, at the energy minimum)

42
C15H23NO2S
H 3.4619 -1.7346 -3.9207
H -2.3514 0.0913 -2.8917
C 0.5329 -1.7547 -2.1880
H 1.6918 0.3336 0.4363
C 1.4428 0.2801 2.9150
H 0.8687 2.5363 3.8861
H 1.8598 -1.9300 -0.5233
O -2.4382 -1.6003 -1.8066
H -1.5312 0.1970 -1.3489
H -0.0627 -2.5369 -1.7190
C -1.0335 2.9920 2.9572
C 2.3634 -0.4259 3.2472
C -1.7068 -0.4571 -2.2054
S 2.8217 -0.3476 -2.0556
H -2.7295 1.6866 3.1708
C -1.7287 1.2533 1.3171
C 2.5220 -1.3185 -3.5671
H -2.9414 2.9204 1.9375
H 2.1151 -0.6649 -4.3368
H -0.5574 3.5905 2.1780
H 0.4726 0.7783 -0.7153
H -1.1476 -0.3577 2.6281
H -1.3563 3.6713 3.7464
C 1.4415 -1.1205 -1.1235
C -2.2172 2.2333 2.3745
C 0.8823 -0.0762 -0.1694
H 3.1864 -1.0309 3.5328
C -0.0202 2.0207 3.5287
H -0.6669 -1.2506 -3.8775
C -0.4019 -0.7910 -2.9223
H -2.0155 -1.9508 -1.0164
H 2.0531 -3.2061 -2.6564
C -0.1847 -0.5997 0.7615
N 0.4196 1.0644 2.4989
H -1.2883 1.8126 0.4875
H 0.1193 0.1439 -3.1522
C 1.5230 -2.3969 -3.1615
C -0.6757 0.3020 1.8885
O -0.7290 -1.6734 0.5995
H 1.0163 -2.8164 -4.0311
H -0.4599 1.4782 4.3760
H -2.5500 0.6550 0.9208
SMILES: C#CN1CCCC[C@H]1C(=O)C[C@@H]1SCC[C@@H]1CCO

26
C9H14N2O
O 3.2366 -2.8213 -0.1644
H -0.2625 3.2746 -3.0126
C -0.0076 1.3644 -1.8146
H -2.3715 0.9668 -0.7531
H 0.4107 -0.9186 1.5785
H -0.6767 -1.5529 -0.4835
H -2.7305 0.8507 1.6339
H 1.4561 0.4073 1.9956
H 3.3106 -3.4727 0.5361
C 1.1955 0.1845 -0.0997
H -1.8973 -0.6829 1.7656
C 2.1387 -0.9360 -0.4372
C -2.1593 0.0203 -0.2497
H -0.5109 1.9146 0.9672
C -0.5857 0.9924 1.5501
C -1.8973 0.2720 1.2311
N 0.1577 0.2216 -1.1364
H -1.3334 -0.9365 -1.9934
H 1.7449 1.1204 -0.2169
N 2.3428 -1.8886 0.3806
C 0.6471 0.1155 1.3249
C -0.1563 2.3904 -2.4377
H 2.6198 -0.9263 -1.4122
C -1.0099 -0.6473 -0.9934
H -3.0509 -0.6011 -0.3583
H -0.6105 1.2886 2.5996
SMILES: C#CN1CCCCC[C@H]1/C=N/O

26
C9H14N2O
H 1.0361 1.8407 0.4710
C 0.6944 -0.1380 1.2405
H 1.3186 -0.9508 1.6144
H 0.2758 0.3672 2.1130
N -1.1589 0.1225 -0.4539
H 0.9922 0.8801 -3.0020
C 1.5288 0.8666 0.4417
C 1.7877 0.5088 -1.0258
C -2.1377 2.2379 0.5863
H 2.4813 0.9893 0.9588
H -0.0258 -1.5641 -0.1978
H -0.1725 -4.0647 1.9417
C -0.4436 -0.7889 0.4429
H -1.4113 0.6746 -2.4328
H -2.5831 3.0996 1.0144
H -0.5187 -0.8179 -2.1663
C 0.6704 0.9709 -1.9618
H 0.4840 2.0323 -1.7797
H -2.3323 -0.9052 1.6315
O -0.1087 -3.2107 1.5094
C -0.6407 0.2095 -1.8191
N -1.3145 -2.5937 1.8996
H 1.9613 -0.5662 -1.1363
C -1.4297 -1.4421 1.3663
H 2.7097 0.9980 -1.3427
C -1.6626 1.2444 0.0868
SMILES: C#CN1CCCCC[C@H]1/C=N\O

35
C13H21N
C -1.6321 -0.6085 -1.8141
C -0.2269 1.3032 -0.9492
C -0.5023 2.3335 1.4167
H -2.2374 0.1478 -2.3176
C -0.6237 -1.2186 -2.7829
C 0.3976 2.1212 0.1876
C 0.9256 -1.6516 -0.8420
C -0.3541 -0.0560 2.4017
H 1.5032 -2.4125 -0.3167
H -0.8065 -1.8833 0.3645
C -0.1151 -1.0695 0.1026
H 0.6532 3.0949 -0.2349
H -0.1366 -0.5778 3.3369
C 0.2492 -2.2468 -2.0732
H -1.3870 -0.2849 2.1377
H 1.3415 1.6764 0.5034
H -1.1485 -1.6824 -3.6193
H 1.0047 -2.6419 -2.7532
H -1.5538 2.2123 1.1397
C -0.9639 0.0136 -0.5805
H -0.3725 -3.0928 -1.7646
N 0.4921 -0.6077 1.3506
H -0.9628 1.9366 -1.4546
H -1.7664 0.2849 0.1108
C -0.1714 1.4413 2.6121
H 4.0406 -0.5355 1.9482
H -2.3187 -1.3947 -1.4848
C 2.9995 -0.5167 1.7494
C 1.8081 -0.5895 1.5410
H 0.5471 1.0973 -1.6909
H -0.7878 1.7329 3.4662
H 0.0084 -0.4351 -3.2068
H -0.4023 3.3670 1.7520
H 1.6311 -0.8723 -1.1381
H 0.8680 1.6153 2.9023
SMILES: C#CN1CCCCC[C@H]2CCCC[C@H]21

35
C13H21N
C 0.8833 1.3713 2.4641
C 0.3949 -0.1003 0.4997
C -0.0881 -2.4898 -0.1151
C 1.3447 0.1568 1.6639
H 4.0483 -1.6071 -1.6357
N 0.7244 -1.2935 -0.2744
C 0.2917 1.1113 -0.4200
H 1.3046 1.3339 -0.7768
H 1.3938 -0.7301 2.2992
H 1.5827 1.5741 3.2762
C 1.9622 -1.4195 -0.7594
H 2.3496 0.3262 1.2685
H -0.2494 3.1907 -0.2613
C -0.1877 2.3155 0.3886
C -1.9245 0.1375 -1.4118
H -1.3289 -1.7039 -2.3659
H -1.9860 -1.7323 0.6072
C -1.5777 -2.2131 -0.2847
H -1.2012 2.1260 0.7592
C 3.0751 -1.5166 -1.2253
H -0.7506 1.7855 -2.1464
H -2.6176 0.5169 -2.1645
H -2.3482 0.4411 -0.4491
H 1.7225 2.8807 1.1872
H 0.3653 3.4447 2.1468
C -1.9565 -1.3970 -1.5241
H -2.9784 -1.6760 -1.7879
C 0.7373 2.5974 1.5690
H 0.0027 0.2220 -2.3549
H -0.5967 -0.2832 0.9177
C -0.5721 0.8273 -1.6520
H -2.0642 -3.1896 -0.3368
H -0.0832 1.1494 2.9277
H 0.2385 -3.1880 -0.8851
H 0.0895 -2.9683 0.8564
SMILES: C#CN1CCCCC[C@H]2CCCC[C@@H]21